Geometry (calculated, gas phase, Å, at the energy minimum)

CSCC(=O)/C=C/CCl, C6H9ClOS:

Rotational constants (GHz): 2.048, 0.501, 0.444

18
CSCC(=O)/C=C/CCl
C 0.198 0.392 -3.037
S -1.254 -0.270 -2.201
C -1.451 0.995 -0.922
C -0.263 0.926 0.003
O 0.634 1.743 -0.074
C -0.230 -0.217 0.951
C 0.782 -0.346 1.808
C 0.956 -1.412 2.833
Cl -0.364 -2.602 2.882
H -0.021 1.367 -3.465
H 0.440 -0.307 -3.834
H 1.043 0.471 -2.357
H -2.376 0.749 -0.401
H -1.521 1.984 -1.369
H -1.046 -0.926 0.933
H 1.577 0.393 1.773
H 1.874 -1.966 2.649
H 1.022 -0.973 3.826

CSCC(=O)/C=C/NC(C)=O, C7H11NO2S:

Rotational constants (GHz): 2.214, 0.341, 0.326

22
CSCC(=O)/C=C/NC(C)=O
C -2.925 -0.465 2.318
S -3.454 -0.309 0.604
C -2.613 1.236 0.182
C -1.118 1.041 0.278
O -0.492 1.519 1.210
C -0.495 0.217 -0.767
C 0.831 0.012 -0.730
N 1.536 -0.726 -1.646
C 2.899 -0.964 -1.657
C 3.712 -0.351 -0.550
O 3.379 -1.643 -2.539
H -3.279 0.379 2.905
H -1.842 -0.534 2.392
H -3.372 -1.381 2.696
H -2.921 2.034 0.853
H -2.915 1.466 -0.839
H -1.119 -0.211 -1.540
H 1.401 0.452 0.075
H 1.040 -1.165 -2.407
H 4.749 -0.617 -0.716
H 3.389 -0.724 0.421
H 3.609 0.733 -0.545

CSCC(=O)/C=C/c1ccc(C)cc1, C12H14OS:

Rotational constants (GHz): 1.620, 0.216, 0.202

28
CSCC(=O)/C=C/c1ccc(C)cc1
C 3.641 1.984 -2.786
S 4.116 1.245 -1.213
C 3.720 -0.483 -1.568
C 2.239 -0.616 -1.836
O 1.833 -0.820 -2.965
C 1.340 -0.434 -0.677
C 0.014 -0.583 -0.818
C -0.997 -0.449 0.226
C -0.711 0.041 1.507
C -1.708 0.143 2.462
C -3.025 -0.235 2.179
C -4.090 -0.142 3.233
C -3.311 -0.713 0.904
C -2.314 -0.815 -0.059
H 4.244 1.580 -3.595
H 3.828 3.051 -2.693
H 2.587 1.819 -2.996
H 4.009 -1.039 -0.677
H 4.282 -0.837 -2.430
H 1.796 -0.193 0.274
H -0.344 -0.837 -1.810
H 0.292 0.358 1.754
H -1.468 0.529 3.444
H -4.021 -0.982 3.926
H -3.988 0.772 3.816
H -5.084 -0.157 2.790
H -4.324 -1.003 0.657
H -2.556 -1.185 -1.047

CSCC(=O)/C=C/c1ccc(F)cc1, C11H11FOS:

Rotational constants (GHz): 1.645, 0.210, 0.196

25
CSCC(=O)/C=C/c1ccc(F)cc1
C 1.411 2.808 3.101
S 2.203 2.804 1.483
C 0.786 3.284 0.468
C -0.268 2.206 0.548
O -1.289 2.383 1.187
C 0.041 0.932 -0.139
C -0.858 -0.062 -0.159
C -0.709 -1.364 -0.804
C -1.810 -2.225 -0.842
C -1.733 -3.471 -1.452
C -0.531 -3.848 -2.019
F -0.440 -5.048 -2.610
C 0.588 -3.031 -1.994
C 0.492 -1.791 -1.385
H 2.174 2.510 3.817
H 0.587 2.100 3.138
H 1.053 3.804 3.348
H 0.373 4.231 0.807
H 1.170 3.383 -0.547
H 1.004 0.851 -0.624
H -1.798 0.120 0.352
H -2.741 -1.910 -0.391
H -2.579 -4.140 -1.489
H 1.509 -3.373 -2.442
H 1.364 -1.154 -1.353

CSCC(=O)/C=C\c1ccccc1, C11H12OS:

Rotational constants (GHz): 1.358, 0.380, 0.366

25
CSCC(=O)/C=C\c1ccccc1
C 1.308 4.054 0.167
S 1.897 2.413 -0.284
C 0.623 1.400 0.513
C -0.659 1.626 -0.249
O -1.448 2.484 0.101
C -0.865 0.890 -1.529
C -0.790 -0.437 -1.701
C -0.554 -1.444 -0.656
C 0.244 -2.557 -0.936
C 0.496 -3.512 0.040
C -0.064 -3.379 1.307
C -0.882 -2.290 1.589
C -1.129 -1.331 0.614
H 1.992 4.762 -0.293
H 0.301 4.225 -0.205
H 1.327 4.182 1.247
H 0.972 0.374 0.444
H 0.504 1.693 1.555
H -1.139 1.518 -2.366
H -0.934 -0.823 -2.704
H 0.677 -2.663 -1.922
H 1.125 -4.361 -0.189
H 0.126 -4.126 2.064
H -1.337 -2.193 2.564
H -1.790 -0.502 0.828

CSCC(=O)/C=C/c1ccncc1, C10H11NOS:

Rotational constants (GHz): 1.734, 0.275, 0.255

24
CSCC(=O)/C=C/c1ccncc1
C -1.535 3.717 1.000
S -2.016 2.297 1.999
C -2.845 1.316 0.725
C -1.844 0.945 -0.340
O -1.877 1.469 -1.437
C -0.799 -0.035 0.046
C 0.125 -0.422 -0.845
C 1.201 -1.384 -0.612
C 1.461 -1.969 0.631
C 2.506 -2.871 0.747
N 3.303 -3.230 -0.267
C 3.054 -2.668 -1.450
C 2.032 -1.752 -1.669
H -2.412 4.197 0.574
H -1.034 4.410 1.672
H -0.851 3.429 0.205
H -3.665 1.875 0.281
H -3.226 0.431 1.233
H -0.822 -0.418 1.057
H 0.070 0.017 -1.835
H 0.868 -1.727 1.501
H 2.721 -3.332 1.702
H 3.704 -2.962 -2.263
H 1.882 -1.331 -2.654